Proton affinities of N=C(N)CF (calculated, gas phase, 298.15 K, ±0.4 kcal/mol)

ion formed: atom | proton affinity (kcal/mol)
- NC(=[NH2+])CF: N | 226.4